Proton affinities (calculated, gas phase, 298.15 K, from a machine-learned potential, ±0.6 kcal/mol)

CN(C)COCc1ccc(C#N)cc1

ion formed,atom,proton affinity (kcal/mol)
C[NH+](C)COCc1ccc(C#N)cc1,N,226.7
CN(C)COCc1ccc(C#[NH+])cc1,N,199.1

CN(C)COCc1ccccc1

ion formed,atom,proton affinity (kcal/mol)
C[NH+](C)COCc1ccccc1,N,234.1